**Heats of reaction, calculated (isolated molecules, 298.15 K, ±3 kJ/mol)**

reaction: type; ΔH (kJ/mol); Gibbs energy of reaction (kJ/mol)
O=CCC(=O)CC(O)c1ccc([N+](=O)[O-])cc1 + hydroxylamine, NO ⇌ O=C(CC=NO)CC(O)c1ccc([N+](=O)[O-])cc1 + water, O: oxime formation; -57; -48
O=CCC(=O)CC(O)c1ccc([N+](=O)[O-])cc1 + 3 hydrogen, [H][H] ⇌ Nc1ccc(C(O)CC(=O)CC=O)cc1 + 2 water, O: reduction of the nitro group with hydrogen; -452; -441
O=CCC(=O)CC(O)c1ccc([N+](=O)[O-])cc1 ⇌ O=CCC(=O)C=Cc1ccc([N+](=O)[O-])cc1 + water, O: loss of water; 37; -12
O=CCC(=O)CC(O)c1ccc([N+](=O)[O-])cc1 + water, O ⇌ O=CCC(O)(O)CC(O)c1ccc([N+](=O)[O-])cc1: hydration of the carbonyl group; -33; 18
CC(=O)CC(O)CC=O + hydroxylamine, NO ⇌ CC(=O)CC(O)CC=NO + water, O: oxime formation; -51; -45
CC(=O)CC(O)CC=O + water, O ⇌ CC(O)(O)CC(O)CC=O: hydration of the carbonyl group; -16; 36
CC(=O)CC(O)CC=O + methanol, CO ⇌ COC(C)(O)CC(O)CC=O: addition of methanol to the carbonyl group; -33; 25
CC(=O)CC(O)CC=O + water, O ⇌ CC(=O)CC(O)CC(O)O: hydration of the carbonyl group; -31; 16